Isomers, computed (gas phase, 298.15 K)

C15H22N4O4 (±1 kcal/mol):

{"isomer": "CC(=O)N[C@H]1CC[C@H]([C@@H](O)c2ccncn2)[C@@H](C(=O)OCN)C1", "delta_h_relative_to_the_lowest_isomer_listed_kcal_per_mol": 0.0}
{"isomer": "CCO[C@]1(CCO)CCC[C@H]1C(=O)Nc1nccnc1C(N)=O", "delta_h_relative_to_the_lowest_isomer_listed_kcal_per_mol": 12.4}
{"isomer": "CN[C@H]1[C@H](OC(=O)c2cc(C(C)=O)ncn2)[C@@H](N(C)C)O[C@@H]1C", "delta_h_relative_to_the_lowest_isomer_listed_kcal_per_mol": 45.3}
{"isomer": "CC(=O)[C@H]1N[C@@H](COc2cnc(/C=N/O)[nH]2)O[C@H]2CCCC[C@H]21", "delta_h_relative_to_the_lowest_isomer_listed_kcal_per_mol": 69.5}

C9H15NO2 (±0.2 kcal/mol):

{"isomer": "CC(=O)[C@H]1C(=O)N[C@@H]1C(C)(C)C", "delta_h_relative_to_the_lowest_isomer_listed_kcal_per_mol": 0.0}
{"isomer": "CC(=O)[C@H]1C(=O)N[C@H]1C(C)(C)C", "delta_h_relative_to_the_lowest_isomer_listed_kcal_per_mol": 4.4}